# Reaction thermochemistry, calculated (gas phase, 298.15 K, machine-learned potential, ±0.7 kcal/mol)

| reaction | type | heat of reaction (kcal/mol) | ΔG (kcal/mol) |
| --- | --- | --- | --- |
| N#Cc1ccc(C(N)=O)nc1 + nitric acid (O[N+](=O)[O-]) = N#Cc1cnc(C(N)=O)c([N+](=O)[O-])c1 + water (O) | nitration of the aromatic ring with nitric acid | -17.3 | -16.0 |
| N#Cc1ccc(C(N)=O)nc1 + nitric acid (O[N+](=O)[O-]) = N#Cc1cnc(C(N)=O)cc1[N+](=O)[O-] + water (O) | nitration of the aromatic ring with nitric acid | -20.5 | -19.1 |
| N#Cc1ccc(C(N)=O)nc1 + water (O) = ammonia (N) + N#Cc1ccc(C(=O)O)nc1 | hydrolysis of the C(=O)-N bond | 4.7 | 5.1 |
| N#Cc1ccc(C(N)=O)nc1 + water (O) = NC(=O)c1ccc(C(N)=O)nc1 | addition of water to the C≡N bond | -18.7 | -7.4 |
| N#Cc1ccc(C(N)=O)nc1 + methane (C) = hydrogen cyanide (C#N) + Cc1ccc(C(N)=O)nc1 | exchange of groups with methane | 6.2 | 5.0 |
| N#Cc1ccc(C(N)=O)nc1 + chlorine (ClCl) = N#Cc1ccc(C(N)=O)nc1Cl + hydrogen chloride (Cl) | chlorination of the aromatic ring | -28.4 | -27.8 |
| N#Cc1ccc(C(N)=O)nc1 + chlorine (ClCl) = N#Cc1cnc(C(N)=O)cc1Cl + hydrogen chloride (Cl) | chlorination of the aromatic ring | -27.0 | -26.5 |
| N#Cc1ccc(C=O)cn1 + nitric acid (O[N+](=O)[O-]) = N#Cc1ncc(C=O)cc1[N+](=O)[O-] + water (O) | nitration of the aromatic ring with nitric acid | -19.8 | -18.5 |
| N#Cc1ccc(C=O)cn1 + water (O) = NC(=O)c1ccc(C=O)cn1 | addition of water to the C≡N bond | -25.3 | -13.9 |
| N#Cc1ccc(C=O)cn1 + chlorine (ClCl) = N#Cc1ccc(C=O)c(Cl)n1 + hydrogen chloride (Cl) | chlorination of the aromatic ring | -28.1 | -27.7 |
| N#Cc1ccc(C=O)cn1 + methane (C) = formaldehyde (C=O) + Cc1ccc(C#N)nc1 | exchange of groups with methane | 9.4 | 7.5 |
| N#Cc1ccc(C=O)cn1 + methylamine (CN) = CN=Cc1ccc(C#N)nc1 + water (O) | imine formation with methylamine | -6.7 | -5.4 |
| N#Cc1ccc(C=O)cn1 + hydroxylamine (NO) = N#Cc1ccc(C=NO)cn1 + water (O) | oxime formation | -14.2 | -12.9 |
| N#Cc1ccc(C=O)cn1 + hydrogen cyanide (C#N) = N#Cc1ccc(C(O)C#N)cn1 | addition of hydrogen cyanide to the carbonyl group | -8.5 | 2.3 |